Proton affinities of O=C(O)c1ccc2ccc(O)cc2n1 (computed, isolated molecules, 298.15 K, from a machine-learned potential, ±0.6 kcal/mol):

ion formed: atom, proton affinity (kcal/mol)
- O=C(O)c1ccc2ccc(O)cc2[nH+]1: N, 225.4
- OC(=[OH+])c1ccc2ccc(O)cc2n1: O, 206.1
- O=C(O)c1ccc2ccc([OH2+])cc2n1: O, 170.9